## Conformers, computed (gas phase, atoms numbered as in the SMILES, hydrogens last, machine-learned potential, ±0.4 kJ/mol)

### N#C[C@@H]1NC(=O)[C@H]1C1CC1

conformer	shape	ΔE (kJ/mol)
1	C5-C7-C8-C9 -43°	0.00
2	C5-C7-C8-C9 -167°	3.56
3	C5-C7-C8-C9 141°	6.88

### N#C[C@@H]1NC(=O)[C@H]1CF

conformer	shape	ΔE (kJ/mol)
1	C5-C7-C8-F9 54°	0.00
2	C5-C7-C8-F9 169°	3.58
3	C5-C7-C8-F9 -76°	13.68

### N#C[C@@H]1NC(=O)[C@@H]1O

conformer	shape	ΔE (kJ/mol)
1	C5-C7-O8-H12 -44°	0.00
2	C5-C7-O8-H12 40°	5.00
3	C5-C7-O8-H12 170°	8.04

### N#C[C@@H]1NC(=O)[C@@H]1c1ccco1

conformer	shape	ΔE (kJ/mol)
1	C5-C7-C8-C9 3°	0.00
2	C5-C7-C8-C9 140°	2.43

### N#C[C@@H]1NC(=O)[C@@H]1c1ccncc1

conformer	shape	ΔE (kJ/mol)
1	C5-C7-C8-C9 -12°	0.00
2	C5-C7-C8-C9 -25°	0.08

### N#C[C@@H]1NC(=O)[C@H]1c1ccncc1

conformer	shape	ΔE (kJ/mol)
1	C5-C7-C8-C9 150°	0.00
2	C5-C7-C8-C9 -15°	0.24
3	C5-C7-C8-C9 -173°	0.53